Calculated effects of one substituent (gas phase, 298.15 K, ±2 kJ/mol)

Bond dissociation enthalpy:

| substituent | molecule | product | bond dissociation enthalpy (kJ/mol) |
| --- | --- | --- | --- |
| cyclopropyl | O=C(CCO)OCC1CC1 | O=C(CCO)O[CH]C1CC1 + [H] | 406 |
| methyl | CCOC(=O)CCO | C[CH]OC(=O)CCO + [H] | 410 |
| hydroxymethyl | O=C(CCO)OCCO | O=C(CCO)O[CH]CO + [H] | 416 |
| nitro | O=C(CCO)OC[N+](=O)[O-] | O=C(CCO)O[CH][N+](=O)[O-] + [H] | 418 |
| fluoro | O=C(CCO)OCF | O=C(CCO)O[CH]F + [H] | 426 |

Deprotonation enthalpy:

| substituent | molecule | product | deprotonation enthalpy (kJ/mol) |
| --- | --- | --- | --- |
| nitro | O=[N+]([O-])CNS(=O)(=O)c1cccc(Br)c1 | O=[N+]([O-])[CH-]NS(=O)(=O)c1cccc(Br)c1 | 1404 |
| formyl | O=CCNS(=O)(=O)c1cccc(Br)c1 | O=C[CH-]NS(=O)(=O)c1cccc(Br)c1 | 1409 |
| cyano | N#CCNS(=O)(=O)c1cccc(Br)c1 | N#C[CH-]NS(=O)(=O)c1cccc(Br)c1 | 1461 |
| methylsulfonyl | CS(=O)(=O)CNS(=O)(=O)c1cccc(Br)c1 | CS(=O)(=O)[CH-]NS(=O)(=O)c1cccc(Br)c1 | 1462 |
| carbamoyl | NC(=O)CNS(=O)(=O)c1cccc(Br)c1 | NC(=O)[CH-]NS(=O)(=O)c1cccc(Br)c1 | 1469 |

Proton affinity:

| substituent | molecule | product | proton affinity (kJ/mol) |
| --- | --- | --- | --- |
| cyano | CC#CNC(=S)NC#N | CC#CNC(=[SH+])NC#N | 848 |
| trifluoromethoxy | CC#CNC(=S)NOC(F)(F)F | CC#CNC(=[SH+])NOC(F)(F)F | 871 |
| carbamoyl | CC#CNC(=S)NC(N)=O | CC#CNC(=[SH+])NC(N)=O | 903 |
| methyl | CC#CNC(=S)NC | CC#CNC(=[SH+])NC | 909 |
| benzyl | CC#CNC(=S)NCc1ccccc1 | CC#CNC(=[SH+])NCc1ccccc1 | 925 |